Calculated geometry (isolated molecules, Å, at the energy minimum)

13
C3H7OPS
P -0.738 -1.076 0.333
C -1.793 -0.208 -0.900
H 2.878 -0.014 0.687
S -1.815 1.602 -0.884
H -1.008 -0.281 1.467
H 1.834 -1.021 1.733
H -0.560 1.758 -1.320
H -2.822 -0.523 -0.729
H -1.504 -0.569 -1.886
O 1.164 0.048 -1.192
H 1.594 0.722 1.669
C 1.874 -0.151 1.079
C 0.897 -0.287 -0.058

Structure: CC(=O)[P@H]CS